Conformers (calculated, isolated molecules, atoms numbered as in the SMILES, hydrogens last, machine-learned potential, ±0.1 kcal/mol):

CC(C)CNCc1ccccc1

conformer	shape	relative energy (kcal/mol)
1	C1-C2-C4-N5 -63°; C2-C4-N5-C6 176°; C4-N5-C6-C7 -73°; N5-C6-C7-C8 -43°	0.00
2	C1-C2-C4-N5 -62°; C2-C4-N5-C6 -175°; C4-N5-C6-C7 73°; N5-C6-C7-C8 -136°	0.23
3	C1-C2-C4-N5 -175°; C2-C4-N5-C6 177°; C4-N5-C6-C7 -177°; N5-C6-C7-C8 -61°	0.38
4	C1-C2-C4-N5 65°; C2-C4-N5-C6 -172°; C4-N5-C6-C7 74°; N5-C6-C7-C8 42°	0.47
5	C1-C2-C4-N5 180°; C2-C4-N5-C6 54°; C4-N5-C6-C7 65°; N5-C6-C7-C8 -131°	0.60

CCCNC

conformer	shape	relative energy (kcal/mol)
1	C1-C2-C3-N4 -178°; C2-C3-N4-C5 -177°	0.00
2	C1-C2-C3-N4 62°; C2-C3-N4-C5 177°	0.23
3	C1-C2-C3-N4 57°; C2-C3-N4-C5 72°	0.62
4	C1-C2-C3-N4 -179°; C2-C3-N4-C5 -66°	1.13
5	C1-C2-C3-N4 60°; C2-C3-N4-C5 -104°	2.13

CCCNCBr

conformer	shape	relative energy (kcal/mol)
1	C1-C2-C3-N4 -65°; C2-C3-N4-C5 174°; C3-N4-C5-Br6 63°	0.00
2	C1-C2-C3-N4 -63°; C2-C3-N4-C5 -173°; C3-N4-C5-Br6 -64°	0.10
3	C1-C2-C3-N4 180°; C2-C3-N4-C5 102°; C3-N4-C5-Br6 -66°	1.37
4	C1-C2-C3-N4 56°; C2-C3-N4-C5 80°; C3-N4-C5-Br6 -74°	1.41
5	C1-C2-C3-N4 61°; C2-C3-N4-C5 -108°; C3-N4-C5-Br6 -66°	1.65